## Calculated conformers of COC(=O)C(=N)CC(N)=O (gas phase, atoms numbered as in the SMILES, hydrogens last, ±0.4 kJ/mol)

conformer: shape, relative energy (kJ/mol)
1: C1-O2-C3-O4 0°; O2-C3-C5-N6 2°; C3-C5-C7-C8 172°; C5-C7-C8-N9 19°; C7-C8-N9-H17 -15°; hydrogen bond N9-H···N6 1.98 Å, 0.0
2: C1-O2-C3-O4 4°; O2-C3-C5-N6 -167°; C3-C5-C7-C8 66°; C5-C7-C8-N9 179°; C7-C8-N9-H17 -173°, 1.7
3: C1-O2-C3-O4 -1°; O2-C3-C5-N6 13°; C3-C5-C7-C8 62°; C5-C7-C8-N9 -162°; C7-C8-N9-H17 17°, 2.8
4: C1-O2-C3-O4 -2°; O2-C3-C5-N6 17°; C3-C5-C7-C8 63°; C5-C7-C8-N9 -170°; C7-C8-N9-H17 13°, 2.8